**Calculated conformers (isolated molecules, atoms numbered as in the SMILES, hydrogens last, from a machine-learned potential, ±0.4 kJ/mol)**

**CC(=O)C/C=C/Cc1ccc(C)cc1**

conformer: shape, ΔE (kJ/mol)
- 1: C1-C2-C4-C5 80°; C2-C4-C5-C6 -112°; C5-C6-C7-C8 -117°; C6-C7-C8-C9 -116°, 0.00
- 2: C1-C2-C4-C5 79°; C2-C4-C5-C6 -109°; C5-C6-C7-C8 -115°; C6-C7-C8-C9 -113°, 0.02
- 3: C1-C2-C4-C5 -48°; C2-C4-C5-C6 -110°; C5-C6-C7-C8 -3°; C6-C7-C8-C9 -87°, 1.67
- 4: C1-C2-C4-C5 84°; C2-C4-C5-C6 -115°; C5-C6-C7-C8 118°; C6-C7-C8-C9 121°, 1.82
- 5: C1-C2-C4-C5 -69°; C2-C4-C5-C6 119°; C5-C6-C7-C8 4°; C6-C7-C8-C9 87°, 2.07

**CC(=O)C/C=C\Cc1ccc(C)cc1**

- 1: C1-C2-C4-C5 -154°; C2-C4-C5-C6 105°; C5-C6-C7-C8 -58°; C6-C7-C8-C9 146°, 0.00
- 2: C1-C2-C4-C5 -70°; C2-C4-C5-C6 -83°; C5-C6-C7-C8 122°; C6-C7-C8-C9 -93°, 1.01
- 3: C1-C2-C4-C5 -49°; C2-C4-C5-C6 -76°; C5-C6-C7-C8 114°; C6-C7-C8-C9 -101°, 1.15
- 4: C1-C2-C4-C5 87°; C2-C4-C5-C6 -121°; C5-C6-C7-C8 76°; C6-C7-C8-C9 52°, 1.34
- 5: C1-C2-C4-C5 48°; C2-C4-C5-C6 70°; C5-C6-C7-C8 -112°; C6-C7-C8-C9 109°, 1.37

**CN(/C=C/c1cccs1)CCCO**

- 1: C1-N2-C3-C4 -6°; C3-C4-C5-C6 177°; C1-N2-C10-C11 -65°; N2-C10-C11-C12 -59°; C10-C11-C12-O13 -59°, 0.00
- 2: C1-N2-C3-C4 -9°; C3-C4-C5-C6 -174°; C1-N2-C10-C11 158°; N2-C10-C11-C12 -60°; C10-C11-C12-O13 71°, 4.37
- 3: C1-N2-C3-C4 159°; C3-C4-C5-C6 179°; C1-N2-C10-C11 125°; N2-C10-C11-C12 -61°; C10-C11-C12-O13 -58°, 6.94
- 4: C1-N2-C3-C4 8°; C3-C4-C5-C6 177°; C1-N2-C10-C11 67°; N2-C10-C11-C12 173°; C10-C11-C12-O13 -63°, 7.05
- 5: C1-N2-C3-C4 -6°; C3-C4-C5-C6 -172°; C1-N2-C10-C11 -70°; N2-C10-C11-C12 180°; C10-C11-C12-O13 -61°, 7.82

**CN(/C=C\c1cccs1)CCCO**

- 1: C1-N2-C3-C4 -176°; C3-C4-C5-C6 38°; C1-N2-C10-C11 69°; N2-C10-C11-C12 62°; C10-C11-C12-O13 -66°, 0.00
- 2: C1-N2-C3-C4 -64°; C3-C4-C5-C6 -11°; C1-N2-C10-C11 69°; N2-C10-C11-C12 62°; C10-C11-C12-O13 -66°, 0.70
- 3: C1-N2-C3-C4 172°; C3-C4-C5-C6 -26°; C1-N2-C10-C11 58°; N2-C10-C11-C12 58°; C10-C11-C12-O13 59°, 3.09
- 4: C1-N2-C3-C4 -163°; C3-C4-C5-C6 111°; C1-N2-C10-C11 78°; N2-C10-C11-C12 177°; C10-C11-C12-O13 -54°, 4.54
- 5: C1-N2-C3-C4 -16°; C3-C4-C5-C6 -64°; C1-N2-C10-C11 -64°; N2-C10-C11-C12 -59°; C10-C11-C12-O13 -60°, 6.75

**N#Cc1ccc([C@@H](O)CC(=O)CF)cc1**

- 1: C5-C6-C7-O8 -18°; C6-C7-O8-H19 -173°; C6-C7-C9-C10 178°; C7-C9-C10-O11 4°; C9-C10-C12-F13 5°; hydrogen bond O8-H···O11 2.11 Å, 0.00
- 2: C5-C6-C7-O8 173°; C6-C7-O8-H19 86°; C6-C7-C9-C10 -58°; C7-C9-C10-O11 -62°; C9-C10-C12-F13 14°; hydrogen bond O8-H···O11 2.03 Å, 6.72
- 3: C5-C6-C7-O8 142°; C6-C7-O8-H19 -58°; C6-C7-C9-C10 74°; C7-C9-C10-O11 9°; C9-C10-C12-F13 0°, 7.49
- 4: C5-C6-C7-O8 163°; C6-C7-O8-H19 -175°; C6-C7-C9-C10 176°; C7-C9-C10-O11 11°; C9-C10-C12-F13 -176°; hydrogen bond O8-H···O11 2.08 Å, 7.74
- 5: C5-C6-C7-O8 -19°; C6-C7-O8-H19 86°; C6-C7-C9-C10 -61°; C7-C9-C10-O11 -56°; C9-C10-C12-F13 180°; hydrogen bond O8-H···O11 1.98 Å, 10.99

**C(=N/c1cccc2ncncc12)/c1ccccc1**

- 1: C1-N2-C3-C4 -71°; N2-C1-C13-C14 157°, 0.00
- 2: C1-N2-C3-C4 112°; N2-C1-C13-C14 -20°, 0.47
- 3: C1-N2-C3-C4 115°; N2-C1-C13-C14 155°, 0.64